## Computed effects of one substituent (isolated molecules, 298.15 K, from a machine-learned potential, ±0.6 kcal/mol)

### Bond dissociation enthalpy

substituent: molecule; product; bond dissociation enthalpy (kcal/mol)
- vinyl: C=CCC(=O)Nc1cccc(S(C)(=O)=O)c1; [CH2]C=C + CS(=O)(=O)c1cccc(N[C]=O)c1; 74.3
- carboxy: CS(=O)(=O)c1cccc(NC(=O)CC(=O)O)c1; CS(=O)(=O)c1cccc(N[C]=O)c1 + [CH2]C(=O)O; 84.8
- chloro: CS(=O)(=O)c1cccc(NC(=O)CCl)c1; CS(=O)(=O)c1cccc(N[C]=O)c1 + [CH2]Cl; 85.6
- acetoxy: CC(=O)OCC(=O)Nc1cccc(S(C)(=O)=O)c1; [CH2]OC(C)=O + CS(=O)(=O)c1cccc(N[C]=O)c1; 86.8
- carbamoyl: CS(=O)(=O)c1cccc(NC(=O)CC(N)=O)c1; CS(=O)(=O)c1cccc(N[C]=O)c1 + [CH2]C(N)=O; 87.5
- trifluoromethyl: CS(=O)(=O)c1cccc(NC(=O)CC(F)(F)F)c1; CS(=O)(=O)c1cccc(N[C]=O)c1 + [CH2]C(F)(F)F; 87.8
- methyl: CCC(=O)Nc1cccc(S(C)(=O)=O)c1; [CH2]C + CS(=O)(=O)c1cccc(N[C]=O)c1; 87.9
- aminomethyl: CS(=O)(=O)c1cccc(NC(=O)CCN)c1; CS(=O)(=O)c1cccc(N[C]=O)c1 + [CH2]CN; 92.4

- cyclopropyl: O=S(=O)(NCO)c1cccc(C2CC2)c1; [NH]S(=O)(=O)c1cccc(C2CC2)c1 + [CH2]O; 92.0
- hydroxymethyl: O=S(=O)(NCO)c1cccc(CO)c1; [NH]S(=O)(=O)c1cccc(CO)c1 + [CH2]O; 92.0
- methylthio: CSc1cccc(S(=O)(=O)NCO)c1; CSc1cccc(S([NH])(=O)=O)c1 + [CH2]O; 92.1
- tert-butyl: CC(C)(C)c1cccc(S(=O)(=O)NCO)c1; CC(C)(C)c1cccc(S([NH])(=O)=O)c1 + [CH2]O; 92.1
- methoxy: COc1cccc(S(=O)(=O)NCO)c1; COc1cccc(S([NH])(=O)=O)c1 + [CH2]O; 92.1
- cyano: N#Cc1cccc(S(=O)(=O)NCO)c1; N#Cc1cccc(S([NH])(=O)=O)c1 + [CH2]O; 92.4
- nitro: O=[N+]([O-])c1cccc(S(=O)(=O)NCO)c1; [NH]S(=O)(=O)c1cccc([N+](=O)[O-])c1 + [CH2]O; 92.4
- hydroxy: O=S(=O)(NCO)c1cccc(O)c1; [NH]S(=O)(=O)c1cccc(O)c1 + [CH2]O; 94.5

### Proton affinity

substituent: molecule; product; proton affinity (kcal/mol)
- nitro: C=CN1CCN([N+](=O)[O-])CC1; C=C[NH+]1CCN([N+](=O)[O-])CC1; 211.4
- chloro: C=CN1CCN(Cl)CC1; C=C[NH+]1CCN(Cl)CC1; 216.7
- mercapto: C=CN1CCN(S)CC1; C=C[NH+]1CCN(S)CC1; 217.7
- acetoxy: C=CN1CCN(OC(C)=O)CC1; C=C[NH+]1CCN(OC(C)=O)CC1; 218.5
- hydroxy: C=CN1CCN(O)CC1; C=C[NH+]1CCN(O)CC1; 221.1
- methoxy: C=CN1CCN(OC)CC1; C=C[NH+]1CCN(OC)CC1; 222.1
- isopropyl: C=CN1CCN(C(C)C)CC1; C=C[NH+]1CCN(C(C)C)CC1; 225.1
- tert-butyl: C=CN1CCN(C(C)(C)C)CC1; C=C[NH+]1CCN(C(C)(C)C)CC1; 225.9